Acidities of CC=NOC(=O)CCCO (computed, gas phase, 298.15 K, ±2 kJ/mol):

{"ion_formed": "CC=NOC(=O)[CH-]CCO", "atom": "C", "deprotonation_enthalpy_kj_per_mol": 1495}
{"ion_formed": "CC=NOC(=O)CCC[O-]", "atom": "O", "deprotonation_enthalpy_kj_per_mol": 1551}